Calculated heats of reaction (isolated molecules, 298.15 K, from a machine-learned potential, ±3 kJ/mol):

reaction,type,ΔH (kJ/mol),Gibbs energy of reaction (kJ/mol)
C=CC(OCC=CC(=C)C)C1CC1 + ClCl (chlorine) -> C=CC(OCC=CC(=C)C)C1(Cl)CC1 + Cl (hydrogen chloride),chlorination of a saturated carbon,-123.6,-119.7
C=CC(OCC=CC(=C)C)C1CC1 + BrBr (bromine) -> C=C(C)C=CCOC(C(Br)CBr)C1CC1,addition of bromine to the C=C bond,-125.5,-74.4
CC(C)c1cccc(C(=O)CC(N)=O)c1 + ClCl (chlorine) -> CC(C)c1ccc(Cl)c(C(=O)CC(N)=O)c1 + Cl (hydrogen chloride),chlorination of the aromatic ring,-104.9,-101.8
CC(C)c1cccc(C(=O)CC(N)=O)c1 + NO (hydroxylamine) -> CC(C)c1cccc(C(CC(N)=O)=NO)c1 + O (water),oxime formation,-48.4,-39.5
COC1CCC(S)CC1 + ClCl (chlorine) -> COC1(Cl)CCC(S)CC1 + Cl (hydrogen chloride),chlorination of a saturated carbon,-150.1,-144.3
COC1CCC(S)CC1 + ClCl (chlorine) -> SC1CCC(OCCl)CC1 + Cl (hydrogen chloride),chlorination of a saturated carbon,-135.2,-130.9